Distorted molecules, computed positions (Å) and forces (kJ/mol/Å, ±0.9). Atoms in the order of the SMILES, hydrogens last

## C[Si](C)(C)CC(O)(O)O

Energy above the relaxed shape: 75.5 kJ/mol

atom x y z Fx Fy Fz
C1 2.305 0.740 -0.938 5.8 -2.8 13.8
Si2 0.646 0.618 -0.087 -47.3 -30.7 -106.3
C3 0.805 0.105 1.646 327.0 429.0 174.6
C4 -0.274 2.227 -0.269 3.6 -0.3 15.5
C5 -0.301 -0.790 -0.915 -3.9 13.5 -35.5
C6 -1.470 -1.385 -0.153 5.7 1.8 4.9
O7 -2.264 -2.227 -0.936 -2.2 -0.8 -2.0
O8 -2.270 -0.333 0.280 -4.0 0.7 0.5
O9 -1.051 -2.190 0.924 -7.9 -6.9 -3.7
H10 2.883 -0.179 -0.818 -1.5 2.5 -0.6
H11 2.893 1.560 -0.527 3.0 1.3 0.2
H12 2.188 0.922 -2.007 -5.2 -1.0 3.4
H13 1.451 -0.684 1.894 40.2 -147.5 19.4
H14 1.555 1.046 2.164 -179.6 -215.0 -144.9
H15 -0.005 0.256 2.297 -135.5 -35.6 68.2
H16 -0.435 2.466 -1.321 2.4 -3.5 -0.4
H17 -1.248 2.171 0.215 0.4 -0.4 -0.8
H18 0.290 3.048 0.177 -0.9 2.9 0.3
H19 -0.690 -0.413 -1.863 -5.0 -8.3 -5.2
H20 0.383 -1.606 -1.155 1.2 -0.1 0.0
H21 -1.953 -3.123 -0.782 0.5 0.5 0.5
H22 -3.086 -0.729 0.601 2.4 0.5 -0.9
H23 -0.481 -1.660 1.486 0.8 0.7 -0.9

## C=C(C)c1cc(C(=O)O)no1

Energy above the relaxed shape: 133.0 kJ/mol

atom x y z Fx Fy Fz
C1 -2.386 -0.393 1.555 225.7 334.7 56.2
C2 -1.222 0.334 1.261 -313.6 -389.7 -88.6
C3 -0.781 1.492 1.972 282.4 153.8 112.2
C4 -0.415 -0.197 0.181 463.4 447.4 -105.4
C5 0.860 0.372 -0.356 -338.0 -302.7 57.6
C6 1.197 -0.564 -1.422 -162.8 335.2 428.2
C7 2.330 -0.562 -2.264 377.8 27.1 -224.4
O8 3.229 0.257 -2.172 -131.0 -92.1 1.9
O9 2.399 -1.554 -3.214 130.1 203.6 87.0
N10 0.290 -1.438 -1.477 -278.1 -310.1 -189.5
O11 -0.781 -1.153 -0.609 91.1 -199.0 -84.4
H12 -2.689 -1.209 0.982 -37.0 -113.9 -61.1
H13 -3.017 0.046 2.324 -8.1 -46.6 -9.4
H14 -0.649 2.376 1.316 -4.6 -45.9 22.9
H15 0.275 1.277 2.430 -172.6 48.8 -65.7
H16 -1.441 1.776 2.772 -24.0 -3.4 27.4
H17 1.346 1.204 0.028 91.4 110.4 39.4
H18 1.620 -2.038 -3.086 -191.9 -157.7 -4.3

## COC[C@H](F)C[S@@](C)=O

Energy above the relaxed shape: 48.8 kJ/mol

atom x y z Fx Fy Fz
C1 -0.328 2.661 -1.457 172.6 100.0 222.8
O2 -0.448 1.274 -1.227 9.0 42.6 4.2
C3 0.805 0.638 -1.242 6.2 -4.1 -3.6
C4 0.620 -0.843 -1.034 -1.8 -1.2 -1.5
F5 0.090 -1.407 -2.191 0.2 -0.3 0.2
C6 -0.321 -1.187 0.102 -0.3 -0.4 0.9
S7 0.348 -0.562 1.658 0.4 -1.5 0.6
C8 -0.865 -1.366 2.708 -0.9 1.8 -1.3
O9 1.639 -1.265 1.865 0.2 0.6 0.1
H10 0.112 2.859 -2.439 15.0 6.1 16.6
H11 0.417 3.227 -0.537 -205.4 -153.5 -257.0
H12 -1.327 3.081 -1.419 7.6 7.5 15.8
H13 1.448 1.031 -0.445 -2.6 3.1 0.4
H14 1.313 0.798 -2.199 -0.6 0.2 1.0
H15 1.595 -1.301 -0.865 0.2 0.2 0.3
H16 -0.412 -2.270 0.191 0.0 0.5 -0.4
H17 -1.294 -0.726 -0.064 -0.5 -0.3 0.3
H18 -0.810 -2.440 2.545 0.3 -1.8 -0.4
H19 -1.855 -0.980 2.474 -0.3 0.0 0.4
H20 -0.602 -1.127 3.734 0.5 0.6 0.8

## CC(=O)NCC(=O)C(=O)CC(=O)O

Energy above the relaxed shape: 123.9 kJ/mol

atom x y z Fx Fy Fz
C1 1.782 -1.456 -3.532 -214.8 -40.6 -170.6
C2 1.895 -1.427 -2.093 -664.5 584.0 -168.3
O3 2.734 -1.870 -1.501 711.7 -460.8 498.2
N4 0.972 -0.549 -1.433 -76.4 -1.9 -208.4
C5 0.985 -0.368 -0.021 165.7 120.5 -81.5
C6 0.048 0.667 0.419 -155.9 46.3 -151.4
O7 -0.679 1.207 -0.394 -17.5 40.5 24.7
C8 -0.040 1.046 1.858 64.3 -78.3 140.3
O9 0.914 0.792 2.554 40.2 15.4 27.5
C10 -1.291 1.610 2.446 -177.8 158.5 -336.7
C11 -2.443 0.661 2.261 -99.3 -307.1 -50.7
O12 -2.347 -0.521 1.845 -11.5 349.8 107.9
O13 -3.661 1.176 2.660 149.7 -62.3 -54.2
H14 2.612 -0.997 -3.995 88.4 56.6 -31.6
H15 1.746 -2.480 -3.876 3.3 -26.0 -5.3
H16 0.850 -0.966 -3.857 45.0 -15.3 -9.7
H17 0.244 -0.046 -1.976 85.1 -65.6 81.1
H18 0.817 -1.259 0.456 -71.9 -221.3 146.0
H19 1.968 -0.082 0.351 34.4 13.7 -8.3
H20 -1.255 1.921 3.444 53.4 25.0 138.3
H21 -1.595 2.549 1.811 51.2 -146.1 106.7
H22 -4.271 0.438 2.514 -2.8 15.4 5.8

## C#C[SiH2]OCc1ccc(C)cc1

Energy above the relaxed shape: 459.4 kJ/mol

atom x y z Fx Fy Fz
C1 2.172 -3.139 1.942 -129.6 -656.7 928.8
C2 2.327 -2.507 1.023 158.4 739.9 -1014.3
Si3 2.593 -1.290 -0.541 278.7 -49.0 424.4
O4 1.549 -1.580 -1.611 -294.5 -91.8 -359.3
C5 -0.028 -1.685 -1.472 562.0 -692.9 -437.7
C6 -0.324 -0.551 -0.897 -332.6 494.3 478.6
C7 -0.636 -0.485 0.453 -177.4 109.6 179.3
C8 -1.161 0.750 1.003 22.4 -958.6 754.5
C9 -1.320 1.806 0.354 -221.5 753.8 -41.7
C10 -1.848 3.052 0.993 517.6 304.9 -496.1
C11 -0.999 1.838 -0.923 226.4 -342.1 -470.4
C12 -0.497 0.599 -1.557 -77.5 553.9 -75.6
H13 2.108 -3.777 2.820 -6.2 54.9 -72.0
H14 2.512 0.102 -0.035 7.4 -18.1 8.9
H15 4.003 -1.573 -1.001 -69.9 11.9 1.2
H16 -0.323 -1.922 -2.534 3.4 40.8 133.2
H17 0.093 -2.552 -0.851 -144.9 -54.5 28.0
H18 -0.751 -1.370 1.095 51.4 31.9 -47.3
H19 -1.629 0.634 2.189 159.1 47.0 -335.0
H20 -2.448 3.688 0.383 -59.5 -4.0 -104.4
H21 -0.988 3.839 1.228 -106.6 -175.2 -50.9
H22 -2.299 3.037 1.820 -344.5 -121.3 643.1
H23 -1.103 2.686 -1.549 -5.8 68.3 -33.9
H24 -0.164 0.762 -2.567 -15.9 -47.3 -41.4

## C=C[C@H](OC(=O)CC#N)SC

Energy above the relaxed shape: 27.7 kJ/mol

atom x y z Fx Fy Fz
C1 1.988 1.153 -0.710 73.1 1.3 -36.0
C2 1.543 1.259 0.527 -123.5 -68.9 93.5
C3 0.438 0.401 1.147 5.3 101.4 -121.1
O4 0.061 -0.593 0.162 -4.8 58.6 82.2
C5 -0.425 -1.721 0.680 45.4 -95.1 -309.7
O6 -0.468 -2.066 1.798 -21.7 -7.6 225.8
C7 -0.856 -2.677 -0.480 -82.5 -74.0 272.0
C8 -0.254 -2.402 -1.724 61.7 72.3 -284.6
N9 0.153 -2.144 -2.789 -30.8 -35.9 134.2
S10 -1.019 1.390 1.666 55.7 -18.0 -65.1
C11 -1.335 2.240 0.101 -45.5 48.0 4.9
H12 2.799 1.807 -1.039 -36.5 -25.1 -2.1
H13 1.648 0.362 -1.359 -8.0 9.7 -18.4
H14 1.906 1.998 1.210 22.3 39.3 19.9
H15 0.759 -0.073 2.047 28.7 -44.0 53.6
H16 -0.635 -3.723 -0.132 -16.9 101.1 -33.9
H17 -1.960 -2.576 -0.479 48.7 -12.9 -45.2
H18 -1.565 1.564 -0.714 19.8 -30.0 1.1
H19 -0.544 2.931 -0.198 -3.2 -23.6 20.2
H20 -2.249 2.815 0.269 12.6 3.3 8.5

## C[S@](=O)/N=C/C=C/[Si](C)(C)C

Energy above the relaxed shape: 95.8 kJ/mol

atom x y z Fx Fy Fz
C1 0.525 0.768 -5.127 0.4 -0.2 2.3
S2 -1.078 0.796 -4.323 1.3 -1.2 -0.3
O3 -1.330 2.199 -3.948 0.2 0.4 0.2
N4 -0.538 -0.113 -2.987 -1.3 1.2 0.5
C5 -0.677 0.470 -1.854 1.0 -1.3 -0.6
C6 -0.299 -0.201 -0.618 -0.4 1.4 1.3
C7 -0.404 0.399 0.581 -0.9 -0.3 1.2
Si8 0.076 -0.383 2.208 17.2 -9.0 -24.3
C9 1.405 0.666 2.993 289.3 4.5 -204.5
C10 0.707 -2.110 1.894 0.4 2.4 1.0
C11 -1.425 -0.428 3.316 2.7 4.5 6.0
H12 1.230 1.286 -4.479 -1.0 -0.6 -1.1
H13 0.412 1.294 -6.071 0.0 0.3 -0.7
H14 0.823 -0.264 -5.288 -0.3 0.7 -0.3
H15 -1.071 1.488 -1.790 -0.2 -0.4 0.1
H16 0.077 -1.212 -0.721 0.3 0.1 -0.1
H17 -0.793 1.417 0.578 -0.2 0.3 -0.8
H18 2.574 0.696 2.190 -355.3 -7.3 246.5
H19 1.681 0.279 3.975 25.6 -0.1 -12.1
H20 1.066 1.695 3.124 23.9 5.1 -14.4
H21 1.593 -2.102 1.257 -1.2 1.5 1.1
H22 0.981 -2.588 2.836 0.4 -0.9 0.2
H23 -0.048 -2.733 1.414 -2.0 -1.0 0.0
H24 -1.821 0.575 3.482 -1.0 -0.4 0.4
H25 -1.174 -0.851 4.290 -1.1 0.0 -0.3
H26 -2.220 -1.034 2.880 2.1 0.1 -1.5

## C#C[C@H](Br)CCCC(=O)O

Energy above the relaxed shape: 909.2 kJ/mol

atom x y z Fx Fy Fz
C1 -2.265 -2.832 0.412 1.8 717.7 -88.0
C2 -2.232 -1.493 0.231 -210.8 -2250.2 327.5
C3 -1.980 -0.320 0.021 -24.7 873.5 -460.9
Br4 -3.476 0.188 -1.335 7.3 39.2 -23.7
C5 -0.739 0.124 -0.434 536.5 -155.4 -540.0
C6 0.436 -0.359 0.474 -86.8 840.6 -3.6
C7 1.810 0.345 0.185 -478.1 -743.6 -817.1
C8 2.147 1.605 0.023 -1282.3 946.0 626.3
O9 1.089 2.577 0.498 542.9 -417.5 -161.2
O10 2.959 2.027 -0.715 791.2 479.5 -471.1
H11 -2.465 -3.895 0.637 18.0 134.8 -22.9
H12 -2.382 0.156 0.770 -159.2 358.4 395.6
H13 -0.455 -0.457 -1.590 -107.0 102.0 296.2
H14 -0.746 1.119 -0.872 30.0 40.2 115.5
H15 0.277 -1.241 0.908 60.3 -414.8 43.3
H16 0.326 0.247 1.375 -102.5 28.2 66.2
H17 2.098 -0.142 -0.916 -6.5 85.4 222.7
H18 2.362 -0.120 0.766 568.6 -410.2 520.7
H19 3.115 3.049 -0.599 -99.0 -253.7 -25.4